**Bonds broken and formed, computed (isolated molecules, 298.15 K, bond dissociation enthalpies in kJ/mol, ±2 kJ/mol)**

C#Cc1ccncc1Cl + chlorine (ClCl) -> chloroacetylene (C#CCl) + Clc1ccncc1Cl: ΔH -35.0 kJ/mol
  broken: C-C in C#Cc1ccncc1Cl 583.3, Cl-Cl in chlorine (ClCl) 242.0
  formed: C-Cl in chloroacetylene (C#CCl) 458.6, C-Cl in Clc1ccncc1Cl 401.7

C#Cc1ccncc1OC + chlorine (ClCl) -> chloroacetylene (C#CCl) + COc1cnccc1Cl: ΔH -35.3 kJ/mol
  broken: C-C in C#Cc1ccncc1OC 576.8, Cl-Cl in chlorine (ClCl) 242.0
  formed: C-Cl in chloroacetylene (C#CCl) 458.6, C-Cl in COc1cnccc1Cl 395.5